Conformers, calculated (gas phase, atoms numbered as in the SMILES, hydrogens last, ±0.4 kJ/mol):

CC(=O)N(CO[C@@H](S)C(O)O)[C@@H]1COC[C@H]([C@H](C)CNO)C1:

{"conformer": "1", "shape": "C1-C2-N4-C5 -4°; C2-N4-C5-O6 -83°; N4-C5-O6-C7 -179°; C5-O6-C7-S8 67°; O6-C7-S8-H29 68°; N4 on C12 equatorial; C17 on C16 equatorial", "energy_above_the_lowest_kj_per_mol": 0.0}
{"conformer": "2", "shape": "C1-C2-N4-C5 179°; C2-N4-C5-O6 90°; N4-C5-O6-C7 176°; C5-O6-C7-S8 65°; O6-C7-S8-H29 71°; N4 on C12 equatorial; C17 on C16 equatorial", "energy_above_the_lowest_kj_per_mol": 14.1}
{"conformer": "3", "shape": "C1-C2-N4-C5 11°; C2-N4-C5-O6 91°; N4-C5-O6-C7 152°; C5-O6-C7-S8 95°; O6-C7-S8-H29 70°; hydrogen bond O10-H···O21 1.89 Å; hydrogen bond O11-H···O6 2.11 Å", "energy_above_the_lowest_kj_per_mol": 16.1}
{"conformer": "4", "shape": "C1-C2-N4-C5 175°; C2-N4-C5-O6 98°; N4-C5-O6-C7 -88°; C5-O6-C7-S8 96°; O6-C7-S8-H29 -85°; N4 on C12 equatorial; C17 on C16 equatorial", "energy_above_the_lowest_kj_per_mol": 27.7}
{"conformer": "5", "shape": "C1-C2-N4-C5 -179°; C2-N4-C5-O6 -93°; N4-C5-O6-C7 -151°; C5-O6-C7-S8 151°; O6-C7-S8-H29 53°; N4 on C12 equatorial; C17 on C16 equatorial", "energy_above_the_lowest_kj_per_mol": 31.2}

CC(=O)N(CO[C@@H](S)C(O)O)[C@H]1COC[C@H]([C@@H](C)CNO)C1:

{"conformer": "1", "shape": "C1-C2-N4-C5 12°; C2-N4-C5-O6 73°; N4-C5-O6-C7 -180°; C5-O6-C7-S8 138°; O6-C7-S8-H29 53°; N4 on C12 equatorial; C17 on C16 axial", "energy_above_the_lowest_kj_per_mol": 0.0}
{"conformer": "2", "shape": "C1-C2-N4-C5 8°; C2-N4-C5-O6 78°; N4-C5-O6-C7 170°; C5-O6-C7-S8 69°; O6-C7-S8-H29 67°", "energy_above_the_lowest_kj_per_mol": 4.1}
{"conformer": "3", "shape": "C1-C2-N4-C5 -9°; C2-N4-C5-O6 -104°; N4-C5-O6-C7 106°; C5-O6-C7-S8 126°; O6-C7-S8-H29 -43°; N4 on C12 equatorial; C17 on C16 axial", "energy_above_the_lowest_kj_per_mol": 13.1}
{"conformer": "4", "shape": "C1-C2-N4-C5 9°; C2-N4-C5-O6 85°; N4-C5-O6-C7 171°; C5-O6-C7-S8 -67°; O6-C7-S8-H29 -83°; N4 on C12 equatorial; C17 on C16 axial", "energy_above_the_lowest_kj_per_mol": 16.1}

CC(=O)N(COC1CCC1)[C@@H](O)c1scc2ccccc12:

{"conformer": "1", "shape": "C1-C2-N4-C5 3°; C2-N4-C5-O6 81°; N4-C5-O6-C7 175°; C5-O6-C7-C8 -71°; C2-N4-C11-O12 66°; hydrogen bond O12-H···O3 2.03 Å", "energy_above_the_lowest_kj_per_mol": 0.0}
{"conformer": "2", "shape": "C1-C2-N4-C5 -10°; C2-N4-C5-O6 92°; N4-C5-O6-C7 170°; C5-O6-C7-C8 -64°; C2-N4-C11-O12 72°; hydrogen bond O12-H···O3 2.21 Å", "energy_above_the_lowest_kj_per_mol": 1.0}
{"conformer": "3", "shape": "C1-C2-N4-C5 -11°; C2-N4-C5-O6 91°; N4-C5-O6-C7 173°; C5-O6-C7-C8 -176°; C2-N4-C11-O12 73°; hydrogen bond O12-H···O3 2.24 Å", "energy_above_the_lowest_kj_per_mol": 5.4}
{"conformer": "4", "shape": "C1-C2-N4-C5 170°; C2-N4-C5-O6 -99°; N4-C5-O6-C7 -164°; C5-O6-C7-C8 -72°; C2-N4-C11-O12 76°; hydrogen bond O12-H···O6 2.00 Å", "energy_above_the_lowest_kj_per_mol": 6.1}
{"conformer": "5", "shape": "C1-C2-N4-C5 1°; C2-N4-C5-O6 86°; N4-C5-O6-C7 170°; C5-O6-C7-C8 -69°; C2-N4-C11-O12 69°; hydrogen bond O12-H···O3 2.07 Å", "energy_above_the_lowest_kj_per_mol": 6.9}

CC(=O)N(C[P@@](C)OB(O)[C@H](F)c1nnno1)[Si](C)(C)C:

{"conformer": "1", "shape": "C1-C2-N4-C5 180°; C2-N4-C5-P6 89°; N4-C5-P6-C7 -36°; C5-P6-O8-B9 137°; P6-O8-B9-O10 -5°", "energy_above_the_lowest_kj_per_mol": 0.0}
{"conformer": "2", "shape": "C1-C2-N4-C5 10°; C2-N4-C5-P6 97°; N4-C5-P6-C7 -164°; C5-P6-O8-B9 122°; P6-O8-B9-O10 10°", "energy_above_the_lowest_kj_per_mol": 2.2}
{"conformer": "3", "shape": "C1-C2-N4-C5 4°; C2-N4-C5-P6 78°; N4-C5-P6-C7 81°; C5-P6-O8-B9 -173°; P6-O8-B9-O10 7°; hydrogen bond O10-H···N14 1.99 Å", "energy_above_the_lowest_kj_per_mol": 4.0}
{"conformer": "4", "shape": "C1-C2-N4-C5 4°; C2-N4-C5-P6 101°; N4-C5-P6-C7 164°; C5-P6-O8-B9 111°; P6-O8-B9-O10 160°", "energy_above_the_lowest_kj_per_mol": 16.8}

CC(=O)N(CS[C@@H]1C[C@H]2SCNC[C@@H]2CS1)c1ccccc1N:

{"conformer": "1", "shape": "C1-C2-N4-C5 178°; C2-N4-C5-S6 89°; N4-C5-S6-C7 -150°; C5-S6-C7-C8 169°; C2-N4-C17-C18 107°; S6 on C7 axial; S10 on C9 equatorial; C13 on C14 equatorial; C8 on C9 equatorial; C15 on C14 equatorial", "energy_above_the_lowest_kj_per_mol": 0.0}
{"conformer": "2", "shape": "C1-C2-N4-C5 -180°; C2-N4-C5-S6 -91°; N4-C5-S6-C7 88°; C5-S6-C7-C8 -172°; C2-N4-C17-C18 93°", "energy_above_the_lowest_kj_per_mol": 15.6}
{"conformer": "3", "shape": "C1-C2-N4-C5 176°; C2-N4-C5-S6 87°; N4-C5-S6-C7 105°; C5-S6-C7-C8 -87°; C2-N4-C17-C18 110°", "energy_above_the_lowest_kj_per_mol": 16.6}
{"conformer": "4", "shape": "C1-C2-N4-C5 -179°; C2-N4-C5-S6 -107°; N4-C5-S6-C7 -134°; C5-S6-C7-C8 174°; C2-N4-C17-C18 75°", "energy_above_the_lowest_kj_per_mol": 20.3}
{"conformer": "5", "shape": "C1-C2-N4-C5 16°; C2-N4-C5-S6 -128°; N4-C5-S6-C7 68°; C5-S6-C7-C8 -164°; C2-N4-C17-C18 114°; hydrogen bond N23-H···O3 2.24 Å", "energy_above_the_lowest_kj_per_mol": 31.1}

CC(=O)N(CS[C@@H]1C[C@H]2SCNC[C@H]2CS1)c1ccccc1N:

{"conformer": "1", "shape": "C1-C2-N4-C5 174°; C2-N4-C5-S6 99°; N4-C5-S6-C7 -77°; C5-S6-C7-C8 -137°; C2-N4-C17-C18 104°; S6 on C7 equatorial; S10 on C9 axial; C13 on C14 equatorial; C8 on C9 equatorial; C15 on C14 axial", "energy_above_the_lowest_kj_per_mol": 0.0}
{"conformer": "2", "shape": "C1-C2-N4-C5 -178°; C2-N4-C5-S6 -96°; N4-C5-S6-C7 88°; C5-S6-C7-C8 -163°; C2-N4-C17-C18 -103°; S6 on C7 equatorial; S10 on C9 axial; C13 on C14 equatorial; C8 on C9 equatorial; C15 on C14 axial", "energy_above_the_lowest_kj_per_mol": 2.3}
{"conformer": "3", "shape": "C1-C2-N4-C5 177°; C2-N4-C5-S6 -92°; N4-C5-S6-C7 -88°; C5-S6-C7-C8 -88°; C2-N4-C17-C18 64°; S6 on C7 equatorial; S10 on C9 axial; C13 on C14 equatorial; C8 on C9 equatorial; C15 on C14 axial", "energy_above_the_lowest_kj_per_mol": 9.9}
{"conformer": "4", "shape": "C1-C2-N4-C5 179°; C2-N4-C5-S6 -91°; N4-C5-S6-C7 -113°; C5-S6-C7-C8 64°; C2-N4-C17-C18 72°; S6 on C7 equatorial; S10 on C9 axial; C13 on C14 equatorial; C8 on C9 equatorial; C15 on C14 axial", "energy_above_the_lowest_kj_per_mol": 14.3}
{"conformer": "5", "shape": "C1-C2-N4-C5 -16°; C2-N4-C5-S6 128°; N4-C5-S6-C7 -61°; C5-S6-C7-C8 -93°; C2-N4-C17-C18 -115°; S6 on C7 equatorial; S10 on C9 axial; C13 on C14 equatorial; C8 on C9 equatorial; C15 on C14 axial; hydrogen bond N23-H···O3 2.22 Å", "energy_above_the_lowest_kj_per_mol": 26.8}